Conformers (calculated, gas phase, atoms numbered as in the SMILES, hydrogens last, ±0.4 kJ/mol):

C1CN[C@H]2C[C@@H]2SC1

conformer	shape	energy above the lowest (kJ/mol)
1	differs in other angles	0.0
2	differs in other angles	4.4
3	differs in other angles	7.7
4	differs in other angles	30.0

C[C@H]([SiH3])OS(C)(=O)=O

conformer	shape	energy above the lowest (kJ/mol)
1	C1-C2-O4-S5 -99°; C2-O4-S5-C6 175°	0.0
2	C1-C2-O4-S5 68°; C2-O4-S5-C6 150°	2.2

O=C(O)c1c(B(O)O)ccnc1[C@](Cl)(CF)[N+](=O)[O-]

conformer	shape	energy above the lowest (kJ/mol)
1	O1-C2-O3-H20 -4°; O1-C2-C4-C5 -32°; C4-C5-B6-O7 111°; C5-B6-O7-H21 -13°; C5-B6-O8-H22 -179°	0.0
2	O1-C2-O3-H20 -6°; O1-C2-C4-C5 -27°; C4-C5-B6-O7 -75°; C5-B6-O7-H21 9°; C5-B6-O8-H22 177°	2.1
3	O1-C2-O3-H20 -5°; O1-C2-C4-C5 -48°; C4-C5-B6-O7 26°; C5-B6-O7-H21 -7°; C5-B6-O8-H22 -177°; hydrogen bond O7-H···O1 1.76 Å	2.4
4	O1-C2-O3-H20 -6°; O1-C2-C4-C5 -96°; C4-C5-B6-O7 151°; C5-B6-O7-H21 177°; C5-B6-O8-H22 -2°	4.3
5	O1-C2-O3-H20 4°; O1-C2-C4-C5 -155°; C4-C5-B6-O7 -117°; C5-B6-O7-H21 -175°; C5-B6-O8-H22 177°	31.1

CC(=O)Nc1ccnc(/N=C/[C@H]2CNC[C@@H](N)C2)c1

conformer	shape	energy above the lowest (kJ/mol)
1	C1-C2-N4-C5 179°; C2-N4-C5-C6 -1°; N8-C9-N10-C11 22°; N10-C11-C12-C13 118°; C15-C16-N17-H34 -64°; C11 on C12 equatorial; N17 on C16 equatorial	0.0
2	C1-C2-N4-C5 -180°; C2-N4-C5-C6 -2°; N8-C9-N10-C11 28°; N10-C11-C12-C13 2°; C15-C16-N17-H34 56°; C11 on C12 axial; N17 on C16 axial	1.3
3	C1-C2-N4-C5 -178°; C2-N4-C5-C6 -180°; N8-C9-N10-C11 -31°; N10-C11-C12-C13 120°; C15-C16-N17-H34 65°; C11 on C12 equatorial; N17 on C16 equatorial	3.8
4	C1-C2-N4-C5 -177°; C2-N4-C5-C6 178°; N8-C9-N10-C11 -30°; N10-C11-C12-C13 -111°; C15-C16-N17-H34 -54°; C11 on C12 equatorial; N17 on C16 equatorial	4.1
5	C1-C2-N4-C5 -177°; C2-N4-C5-C6 -179°; N8-C9-N10-C11 34°; N10-C11-C12-C13 0°; C15-C16-N17-H34 -61°; C11 on C12 equatorial; N17 on C16 equatorial	4.3

CC(=O)Cc1ccc(C(=O)O)cc1

conformer	shape	energy above the lowest (kJ/mol)
1	C1-C2-C4-C5 77°; C2-C4-C5-C6 -112°; C7-C8-C9-O10 0°; C8-C9-O11-H21 -180°	0.0
2	C1-C2-C4-C5 -74°; C2-C4-C5-C6 120°; C7-C8-C9-O10 0°; C8-C9-O11-H21 180°	0.3
3	C1-C2-C4-C5 -64°; C2-C4-C5-C6 -67°; C7-C8-C9-O10 0°; C8-C9-O11-H21 -180°	0.8
4	C1-C2-C4-C5 168°; C2-C4-C5-C6 -102°; C7-C8-C9-O10 1°; C8-C9-O11-H21 -179°	3.6
5	C1-C2-C4-C5 -81°; C2-C4-C5-C6 -66°; C7-C8-C9-O10 158°; C8-C9-O11-H21 -7°	25.3

COc1ccccc1OC[C@H](O)c1cc2occc2cn1

conformer	shape	energy above the lowest (kJ/mol)
1	C1-O2-C3-C4 -1°; C7-C8-O9-C10 -111°; C8-O9-C10-C11 -157°; O9-C10-C11-O12 -170°; C10-C11-O12-H32 -101°; hydrogen bond O12-H···N21 2.00 Å	0.0
2	C1-O2-C3-C4 -1°; C7-C8-O9-C10 -10°; C8-O9-C10-C11 -78°; O9-C10-C11-O12 -58°; C10-C11-O12-H32 44°	2.4
3	C1-O2-C3-C4 -107°; C7-C8-O9-C10 -7°; C8-O9-C10-C11 -172°; O9-C10-C11-O12 -168°; C10-C11-O12-H32 -114°; hydrogen bond O12-H···N21 1.93 Å	2.9
4	C1-O2-C3-C4 -2°; C7-C8-O9-C10 129°; C8-O9-C10-C11 -138°; O9-C10-C11-O12 -171°; C10-C11-O12-H32 -98°; hydrogen bond O12-H···N21 2.03 Å	4.5